## Tautomers, calculated (gas phase, 298.15 K, ±1.4 kJ/mol)

| tautomer A | tautomer B | ΔH (A to B) (kJ/mol) | ΔG (A to B) (kJ/mol) |
| --- | --- | --- | --- |
| CP(C)C=C(O)Cl | CP(C)CC(=O)Cl | -68.8 | -67.9 |
| CP(C)C=C(N)O | CP(C)CC(N)=O | -72.3 | -74.4 |
| CP(C)CC(=N)O | CP(C)CC(N)=O | -48.9 | -52.6 |
| CP(C)C=CO | CP(C)CC=O | -21.9 | -22.4 |
| CS(=O)(=O)C(=O)C=CO | CS(=O)(=O)C(=O)CC=O | 19.2 | 13.8 |
| CS(=O)(=O)C(O)=CC=O | CS(=O)(=O)C(=O)CC=O | 0.2 | -6.8 |
| CS(=O)(=O)C=C(O)Br | CS(=O)(=O)CC(=O)Br | -41.2 | -44.1 |
| CS(=O)(=O)C=C(O)F | CS(=O)(=O)CC(=O)F | -49.9 | -54.0 |
| CS(=O)(=O)C=CO | CS(=O)(=O)CC=O | -5.7 | -10.2 |
| CS(=O)C(O)=CO | CS(=O)C(=O)CO | -20.4 | -20.8 |
| CS(=O)C(O)C=O | CS(=O)C(=O)CO | -4.5 | -4.6 |